**Conformers, calculated (isolated molecules, atoms numbered as in the SMILES, hydrogens last, ±0.4 kJ/mol)**

**CO/C(CCC(C)=O)=N/Cc1ccncc1**

| conformer | shape | energy above the lowest (kJ/mol) |
| --- | --- | --- |
| 1 | C1-O2-C3-C4 -178°; O2-C3-C4-C5 78°; C3-C4-C5-C6 164°; C4-C5-C6-C7 -174°; C3-N9-C10-C11 70° | 0.00 |
| 2 | C1-O2-C3-C4 178°; O2-C3-C4-C5 -17°; C3-C4-C5-C6 -61°; C4-C5-C6-C7 163°; C3-N9-C10-C11 -98° | 2.41 |
| 3 | C1-O2-C3-C4 -179°; O2-C3-C4-C5 -56°; C3-C4-C5-C6 -67°; C4-C5-C6-C7 166°; C3-N9-C10-C11 -175° | 4.07 |
| 4 | C1-O2-C3-C4 177°; O2-C3-C4-C5 -52°; C3-C4-C5-C6 -64°; C4-C5-C6-C7 -88°; C3-N9-C10-C11 -83° | 9.43 |

**C#CC/C=C/OCBr**

| conformer | shape | energy above the lowest (kJ/mol) |
| --- | --- | --- |
| 1 | C2-C3-C4-C5 1°; C4-C5-O6-C7 6°; C5-O6-C7-Br8 -77° | 0.00 |
| 2 | C2-C3-C4-C5 1°; C4-C5-O6-C7 173°; C5-O6-C7-Br8 -74° | 2.31 |
| 3 | C2-C3-C4-C5 -121°; C4-C5-O6-C7 6°; C5-O6-C7-Br8 -78° | 2.84 |
| 4 | C2-C3-C4-C5 -119°; C4-C5-O6-C7 -164°; C5-O6-C7-Br8 -73° | 5.88 |
| 5 | C2-C3-C4-C5 123°; C4-C5-O6-C7 -170°; C5-O6-C7-Br8 -73° | 6.50 |

**N#CCC=C=CC(F)F**

| conformer | shape | energy above the lowest (kJ/mol) |
| --- | --- | --- |
| 1 | C2-C3-C4-C5 -122°; C5-C6-C7-F8 -120° | 0.00 |
| 2 | C2-C3-C4-C5 -124°; C5-C6-C7-F8 125° | 3.51 |

**COc1ccc(CC(=O)C(=O)C[SiH3])cc1**

| conformer | shape | energy above the lowest (kJ/mol) |
| --- | --- | --- |
| 1 | C1-O2-C3-C4 -180°; C5-C6-C7-C8 -82°; C6-C7-C8-O9 104°; C7-C8-C10-O11 -33°; C8-C10-C12-Si13 -86° | 0.00 |
| 2 | C1-O2-C3-C4 1°; C5-C6-C7-C8 -82°; C6-C7-C8-O9 105°; C7-C8-C10-O11 -33°; C8-C10-C12-Si13 -86° | 0.46 |
| 3 | C1-O2-C3-C4 0°; C5-C6-C7-C8 -98°; C6-C7-C8-O9 -98°; C7-C8-C10-O11 15°; C8-C10-C12-Si13 -87° | 5.18 |
| 4 | C1-O2-C3-C4 -1°; C5-C6-C7-C8 77°; C6-C7-C8-O9 -101°; C7-C8-C10-O11 13°; C8-C10-C12-Si13 -89° | 5.46 |
| 5 | C1-O2-C3-C4 -179°; C5-C6-C7-C8 -95°; C6-C7-C8-O9 -99°; C7-C8-C10-O11 13°; C8-C10-C12-Si13 -90° | 5.48 |

**C=C[C@H](OC(=O)c1cccs1)SC**

| conformer | shape | energy above the lowest (kJ/mol) |
| --- | --- | --- |
| 1 | C1-C2-C3-O4 2°; C2-C3-O4-C5 132°; C3-O4-C5-O6 -1°; O4-C5-C7-C8 177°; C2-C3-S12-C13 -169° | 0.00 |
| 2 | C1-C2-C3-O4 6°; C2-C3-O4-C5 92°; C3-O4-C5-O6 2°; O4-C5-C7-C8 -1°; C2-C3-S12-C13 59° | 1.68 |
| 3 | C1-C2-C3-O4 6°; C2-C3-O4-C5 95°; C3-O4-C5-O6 1°; O4-C5-C7-C8 178°; C2-C3-S12-C13 -169° | 1.81 |
| 4 | C1-C2-C3-O4 -124°; C2-C3-O4-C5 134°; C3-O4-C5-O6 0°; O4-C5-C7-C8 0°; C2-C3-S12-C13 -179° | 2.90 |
| 5 | C1-C2-C3-O4 -117°; C2-C3-O4-C5 92°; C3-O4-C5-O6 1°; O4-C5-C7-C8 -180°; C2-C3-S12-C13 -176° | 3.10 |